Reaction enthalpies from bond strengths, computed (isolated molecules, 298.15 K, bond dissociation enthalpies in kcal/mol, ±0.5 kcal/mol)

COc1cccc(OC)n1 + hydrogen ([H][H]) → 2-methoxypyridine (COc1ccccn1) + methanol (CO)
Broken: C-O in COc1cccc(OC)n1 104.2, H-H in hydrogen ([H][H]) 104.1
Formed: C-H in 2-methoxypyridine (COc1ccccn1) 108.0, O-H in methanol (CO) 104.7
ΔH = 208.3 - 212.7 = -4.4 kcal/mol